Enthalpies of homolysis, calculated (isolated molecules, 298.15 K, machine-learned potential, ±2 kJ/mol)

CCC1CCC(CN)C1=O

bond: radicals formed; enthalpy of homolysis (kJ/mol)
C-C: methyl radical, [CH3] + [CH2]C1CCC(CN)C1=O; 374.9
C-C: ethyl radical, [CH2]C + NCC1CC[CH]C1=O; 336.6
C-C: CCC1CC[CH]C1=O + [CH2]N; 314.3
C-N: [CH2]C1CCC(CC)C1=O + amino radical, [NH2]; 362.8
C-H: [CH2]CC1CCC(CN)C1=O + hydrogen atom, [H]; 425.5
C-H: C[CH]C1CCC(CN)C1=O + hydrogen atom, [H]; 410.1
C-H: CC[C]1CCC(CN)C1=O + hydrogen atom, [H]; 366.0
C-H: CCC1[CH]CC(CN)C1=O + hydrogen atom, [H]; 413.0
C-H: CCC1C[CH]C(CN)C1=O + hydrogen atom, [H]; 416.2
C-H: CCC1CC[C](CN)C1=O + hydrogen atom, [H]; 375.6
C-H: CCC1CCC([CH]N)C1=O + hydrogen atom, [H]; 383.3
N-H: CCC1CCC(C[NH])C1=O + hydrogen atom, [H]; 418.9

C=C(C=CNC(C)=O)CCO

C-C: C=[C]CCO + [CH]=CNC(C)=O; 478.7
C-N: [CH]=CC(=C)CCO + CC([NH])=O; 464.3
C-N: C=C(C=C[NH])CCO + acetyl radical, C[C]=O; 321.8
C-C: C=C(C=CN[C]=O)CCO + methyl radical, [CH3]; 375.0
C-C: C=[C]C=CNC(C)=O + [CH2]CO; 372.9
C-C: [CH2]C(=C)C=CNC(C)=O + [CH2]O; 317.1
C-O: [CH2]CC(=C)C=CNC(C)=O + hydroxyl radical, [OH]; 396.5
C-H: [CH]=C(C=CNC(C)=O)CCO + hydrogen atom, [H]; 466.2
C-H: C=C([C]=CNC(C)=O)CCO + hydrogen atom, [H]; 433.9
C-H: C=C(C=[C]NC(C)=O)CCO + hydrogen atom, [H]; 459.1
N-H: C=C(C=C[N]C(C)=O)CCO + hydrogen atom, [H]; 372.0
C-H: [CH2]C(=O)NC=CC(=C)CCO + hydrogen atom, [H]; 407.1
C-H: C=C([CH]CO)C=CNC(C)=O + hydrogen atom, [H]; 379.1
C-H: C=C(C=CNC(C)=O)C[CH]O + hydrogen atom, [H]; 399.1
O-H: C=C(C=CNC(C)=O)CC[O] + hydrogen atom, [H]; 442.6

FC(F)(F)c1nnns1

C-F: fluorine atom, [F] + F[C](F)c1nnns1; 484.3
C-C: F[C](F)F + [c]1nnns1; 440.6

CS(=O)(=O)CC=C[N+](=O)[O-]

C-S: methyl radical, [CH3] + O=[N+]([O-])C=CC[S](=O)=O; 306.0
C-S: C[S](=O)=O + [CH2]C=C[N+](=O)[O-]; 226.1
C-C: [CH2]S(C)(=O)=O + [CH]=C[N+](=O)[O-]; 440.2
C-H: [CH2]S(=O)(=O)CC=C[N+](=O)[O-] + hydrogen atom, [H]; 438.5
C-H: CS(=O)(=O)[CH]C=C[N+](=O)[O-] + hydrogen atom, [H]; 368.5
C-H: CS(=O)(=O)C[C]=C[N+](=O)[O-] + hydrogen atom, [H]; 460.7
C-H: CS(=O)(=O)CC=[C][N+](=O)[O-] + hydrogen atom, [H]; 486.3
C-N: [CH]=CCS(C)(=O)=O + O=[N+][O-]; 290.8

CC(C)c1ccc(O)cn1

C-C: methyl radical, [CH3] + C[CH]c1ccc(O)cn1; 321.7
C-C: isopropyl radical, C[CH]C + Oc1cc[c]nc1; 410.7
C-O: CC(C)c1cc[c]cn1 + hydroxyl radical, [OH]; 463.0
C-H: [CH2]C(C)c1ccc(O)cn1 + hydrogen atom, [H]; 427.1
C-H: C[C](C)c1ccc(O)cn1 + hydrogen atom, [H]; 361.6
C-H: CC(C)c1[c]cc(O)cn1 + hydrogen atom, [H]; 470.5
C-H: CC(C)c1c[c]c(O)cn1 + hydrogen atom, [H]; 470.0
O-H: CC(C)c1ccc([O])cn1 + hydrogen atom, [H]; 361.5
C-H: CC(C)c1ccc(O)[c]n1 + hydrogen atom, [H]; 449.6

CN(c1cc(C#N)n(C)n1)c1cncnc1CNC1CCCC1

C-N: methyl radical, [CH3] + Cn1nc([N]c2cncnc2CNC2CCCC2)cc1C#N; 286.4
C-N: C[N]c1cncnc1CNC1CCCC1 + Cn1n[c]cc1C#N; 393.4
C-C: CN(c1c[c]n(C)n1)c1cncnc1CNC1CCCC1 + [C]#N; 579.5
C-N: CN(C1=N[N]C(C#N)=C1)c1cncnc1CNC1CCCC1 + methyl radical, [CH3]; 321.2
C-N: C[N]c1cc(C#N)n(C)n1 + [c]1cncnc1CNC1CCCC1; 368.5
C-C: CN(c1[c]ncnc1)c1cc(C#N)n(C)n1 + [CH2]NC1CCCC1; 381.7
C-N: [CH2]c1ncncc1N(C)c1cc(C#N)n(C)n1 + [NH]C1CCCC1; 308.3
C-N: CN(c1cc(C#N)n(C)n1)c1cncnc1C[NH] + [CH]1CCCC1; 342.3
C-H: [CH2]N(c1cc(C#N)n(C)n1)c1cncnc1CNC1CCCC1 + hydrogen atom, [H]; 386.7
C-H: CN(c1[c]c(C#N)n(C)n1)c1cncnc1CNC1CCCC1 + hydrogen atom, [H]; 496.3
C-H: [CH2]n1nc(N(C)c2cncnc2CNC2CCCC2)cc1C#N + hydrogen atom, [H]; 388.9
C-H: CN(c1cc(C#N)n(C)n1)c1[c]ncnc1CNC1CCCC1 + hydrogen atom, [H]; 446.0
C-H: CN(c1cc(C#N)n(C)n1)c1cn[c]nc1CNC1CCCC1 + hydrogen atom, [H]; 451.8
C-H: CN(c1cc(C#N)n(C)n1)c1cncnc1[CH]NC1CCCC1 + hydrogen atom, [H]; 309.1
N-H: CN(c1cc(C#N)n(C)n1)c1cncnc1C[N]C1CCCC1 + hydrogen atom, [H]; 398.8
C-H: CN(c1cc(C#N)n(C)n1)c1cncnc1CN[C]1CCCC1 + hydrogen atom, [H]; 382.8
C-H: CN(c1cc(C#N)n(C)n1)c1cncnc1CNC1[CH]CCC1 + hydrogen atom, [H]; 407.3
C-H: CN(c1cc(C#N)n(C)n1)c1cncnc1CNC1C[CH]CC1 + hydrogen atom, [H]; 404.4